Reaction energies, calculated (gas phase, 298.15 K, ±0.7 kcal/mol)

reaction: ΔH (kcal/mol); Gibbs energy of reaction (kcal/mol)
O=C1CC(Cl)(C2CC2)CCN1Cl + Cl → O=C1CC(C2CC2)CCN1Cl + ClCl: 31.7; 30.5
CCCC1CCN(S)C(=O)C1 → O=C1CC(C2CC2)CCN1S + [H][H]: 35.5; 27.8
O=CC1CCNC(=O)C1 + [H][H] → O=C1CC(CO)CCN1: -18.1; -9.4
C=C1CCN(Br)C(=O)C1 + O → O=C1CC(CO)CCN1Br: -7.7; 3.3
O=C1CC(CO)CC(Cl)N1C(F)(F)F + Cl → O=C1CC(CO)CCN1C(F)(F)F + ClCl: 31.1; 30.1
O=C1CC(CO)CCN1C(Cl)c1ccccc1 + Cl → O=C1CC(CO)CCN1Cc1ccccc1 + ClCl: 29.8; 29.3
O=CC1CCN(Cl)C(=O)C1 + [H][H] → O=C1CC(CO)CCN1Cl: -18.6; -9.8
O=C1CC(Cl)(CO)CCN1[N+](=O)[O-] + Cl → O=C1CC(CO)CCN1[N+](=O)[O-] + ClCl: 32.6; 31.4